Geometry and vibrations of CS[C@@H]1CC[C@H](NC(C)=O)CC1, C9H17NOS, calculated (gas phase, Å, at the energy minimum)

Vibrational wavenumbers, cm⁻¹: 35, 50, 53, 63, 95, 142, 177, 182, 218, 234, 313, 316, 378, 379, 393, 434, 452, 484, 611, 627, 677, 741, 784, 792, 846, 890, 914, 940, 963, 974, 982, 997, 1030, 1042, 1059, 1065, 1095, 1102, 1151, 1182, 1206, 1232, 1269, 1287, 1306, 1326, 1354, 1362, 1365, 1373, 1382, 1395, 1402, 1414, 1477, 1479, 1484, 1490, 1494, 1495, 1497, 1505, 1546, 1742, 3008, 3019, 3031, 3038, 3039, 3044, 3056, 3079, 3083, 3088, 3091, 3103, 3132, 3137, 3145, 3152, 3658
Zero-point energy: 159.6 kcal/mol
Entropy at 298.15 K (vibrations below 60 cm^-1 counted as 60): 492.5 J/(mol K)
Rotational constants (GHz): 1.635, 0.378, 0.370

29
CS[C@@H]1CC[C@H](NC(C)=O)CC1
H 1.255 1.321 0.956
H -0.108 0.663 -2.130
H 2.488 4.301 -0.112
H 2.184 0.027 -1.459
O 1.809 2.486 -1.906
H 2.529 -0.952 0.822
N 1.424 1.288 -0.032
H 0.612 -2.158 1.884
H 1.738 -2.045 -0.301
C 1.617 3.704 0.143
S -2.196 -1.686 1.701
H 0.130 -1.078 -2.081
H 0.330 -0.432 1.887
C 1.605 -1.123 0.269
H -1.235 0.583 0.100
H -2.041 -0.476 -1.042
C 0.051 -0.181 -1.460
C -1.114 -0.332 -0.486
H -0.823 -2.428 -0.096
C 0.432 -1.303 1.231
H -3.857 -1.346 -0.030
C 1.631 2.452 -0.700
C -3.571 -2.155 0.638
C -0.879 -1.494 0.472
H -4.410 -2.380 1.292
H 0.730 4.281 -0.109
H 1.617 3.500 1.212
C 1.378 0.009 -0.726
H -3.325 -3.045 0.062